## Enthalpies of homolysis (calculated, gas phase, 298.15 K, from a machine-learned potential, ±0.6 kcal/mol)

### CS(=O)(=O)c1ncsn1

bond: radicals formed | enthalpy of homolysis (kcal/mol)
C-H: CS(=O)(=O)c1n[c]sn1 + [H] | 113.6
C-H: [CH2]S(=O)(=O)c1ncsn1 + [H] | 105.2
C-S: C[S](=O)=O + [c]1ncsn1 | 76.7
C-S: [CH3] + O=[S](=O)c1ncsn1 | 74.3

### COC(=O)C1CCN(Cc2ccccc2)C1

C-H: COC(=O)C1CCN(Cc2[c]cccc2)C1 + [H] | 113.4
C-H: COC(=O)C1CCN(Cc2cc[c]cc2)C1 + [H] | 112.9
C-H: COC(=O)C1CCN(Cc2c[c]ccc2)C1 + [H] | 112.5
C-O: C[O] + O=[C]C1CCN(Cc2ccccc2)C1 | 100.6
C-H: [CH2]OC(=O)C1CCN(Cc2ccccc2)C1 + [H] | 99.4
C-H: COC(=O)C1[CH]CN(Cc2ccccc2)C1 + [H] | 98.7
C-C: [CH2]N1CCC(C(=O)OC)C1 + [c]1ccccc1 | 95.5
C-H: COC(=O)C1C[CH]N(Cc2ccccc2)C1 + [H] | 91.5
C-C: CO[C]=O + [CH]1CCN(Cc2ccccc2)C1 | 91.5
C-H: COC(=O)C1[CH]N(Cc2ccccc2)CC1 + [H] | 91.4
C-H: COC(=O)[C]1CCN(Cc2ccccc2)C1 + [H] | 90.1
C-O: [CH3] + [O]C(=O)C1CCN(Cc2ccccc2)C1 | 86.9
C-H: COC(=O)C1CCN([CH]c2ccccc2)C1 + [H] | 83.9
C-N: COC(=O)C1CC[N]C1 + [CH2]c1ccccc1 | 66.9

### [N-]=[N+]=CC(=O)Cc1ccc(F)cc1

C-F: [N-]=[N+]=CC(=O)Cc1cc[c]cc1 + [F] | 126.2
C-H: [N-]=[N+]=CC(=O)Cc1c[c]c(F)cc1 + [H] | 115.2
C-H: [N-]=[N+]=CC(=O)Cc1[c]cc(F)cc1 + [H] | 112.8
C-H: [N-]=[N+]=[C]C(=O)Cc1ccc(F)cc1 + [H] | 104.6
C-C: [CH2]C(=O)C=[N+]=[N-] + Fc1cc[c]cc1 | 98.1
C-C: [CH]=[N+]=[N-] + O=[C]Cc1ccc(F)cc1 | 89.4
C-H: [N-]=[N+]=CC(=O)[CH]c1ccc(F)cc1 + [H] | 83.1
C-C: [N-]=[N+]=C[C]=O + [CH2]c1ccc(F)cc1 | 71.3

### Nc1ccc(CC(O)=CCc2ccccc2)cc1

C-H: Nc1[c]cc(CC(O)=CCc2ccccc2)cc1 + [H] | 113.1
C-H: Nc1ccc(CC(O)=CCc2[c]cccc2)cc1 + [H] | 113.1
C-H: Nc1ccc(CC(O)=CCc2cc[c]cc2)cc1 + [H] | 112.8
C-H: Nc1c[c]c(CC(O)=CCc2ccccc2)cc1 + [H] | 112.4
C-H: Nc1ccc(CC(O)=CCc2c[c]ccc2)cc1 + [H] | 112.2
C-H: Nc1ccc(CC(O)=[C]Cc2ccccc2)cc1 + [H] | 111.2
C-O: Nc1ccc(C[C]=CCc2ccccc2)cc1 + [OH] | 109.9
C-N: [NH2] + OC(=CCc1ccccc1)Cc1cc[c]cc1 | 104.5
C-C: Nc1cc[c]cc1 + [CH2]C(O)=CCc1ccccc1 | 91.4
N-H: [NH]c1ccc(CC(O)=CCc2ccccc2)cc1 + [H] | 91.1
C-C: [CH]=C(O)Cc1ccc(N)cc1 + [CH2]c1ccccc1 | 91.0
C-C: [CH2]c1ccc(N)cc1 + O[C]=CCc1ccccc1 | 90.1
C-C: [CH2]C=C(O)Cc1ccc(N)cc1 + [c]1ccccc1 | 87.5
C-H: Nc1ccc([CH]C(O)=CCc2ccccc2)cc1 + [H] | 82.0
O-H: Nc1ccc(CC([O])=CCc2ccccc2)cc1 + [H] | 81.2
C-H: Nc1ccc(CC(O)=C[CH]c2ccccc2)cc1 + [H] | 77.2

### OC1CCCNCCC1

O-H: [O]C1CCCNCCC1 + [H] | 108.1
C-H: OC1[CH]CCNCCC1 + [H] | 97.8
C-H: OC1C[CH]CNCCC1 + [H] | 97.5
C-O: [OH] + [CH]1CCCNCCC1 | 97.4
C-H: O[C]1CCCNCCC1 + [H] | 94.7
N-H: OC1CCC[N]CCC1 + [H] | 94.5
C-H: OC1CC[CH]NCCC1 + [H] | 92.0